# Conformers (calculated, isolated molecules, atoms numbered as in the SMILES, hydrogens last, machine-learned potential, ±0.4 kJ/mol)

## COC[C@H]1CCN=N1

| conformer | shape | ΔE (kJ/mol) |
| --- | --- | --- |
| 1 | C1-O2-C3-C4 -175°; O2-C3-C4-C5 -47° | 0.0 |
| 2 | C1-O2-C3-C4 179°; O2-C3-C4-C5 65° | 3.0 |
| 3 | C1-O2-C3-C4 -104°; O2-C3-C4-C5 -50° | 3.9 |
| 4 | C1-O2-C3-C4 180°; O2-C3-C4-C5 69° | 4.1 |

## CS(=O)(=O)[C@H]1CCN=N1

| conformer | shape | ΔE (kJ/mol) |
| --- | --- | --- |
| 1 | C1-S2-C5-C6 -167° | 0.0 |
| 2 | C1-S2-C5-C6 -77° | 12.5 |
| 3 | C1-S2-C5-C6 64° | 20.8 |

## C[S@](=O)[C@H]1CCN=N1

| conformer | shape | ΔE (kJ/mol) |
| --- | --- | --- |
| 1 | C1-S2-C4-C5 -179° | 0.0 |
| 2 | C1-S2-C4-C5 77° | 0.7 |
| 3 | C1-S2-C4-C5 -75° | 11.9 |